# Tautomeric equilibria (calculated, gas phase, 298.15 K, machine-learned potential, ±0.03 eV)

tautomer A: tautomer B; ΔH (A to B) (eV); ΔG (A to B) (eV)
- CS(=O)(=O)c1cc(=CO)oc1=C1CC1: CS(=O)(=O)c1cc(C=O)oc1C1CC1; -1.251; -1.242
- CS(=O)(=O)C1=CC(C=O)OC1=C1CC1: CS(=O)(=O)c1cc(C=O)oc1C1CC1; -1.374; -1.339